Geometry, computed (isolated molecules, Å, at the energy minimum)

32
C13H15NO3
C 0.0031 -0.3293 4.2482
H -0.2339 -1.8638 5.6166
H -4.4435 0.2396 2.3872
C -0.1762 -0.6582 1.9235
C 0.8649 2.0439 -3.2189
H 2.5656 -1.2408 -2.1648
C -0.2352 -1.6011 4.5712
C 0.5458 1.4586 -2.0070
H 1.3280 -1.3483 -0.1663
H 0.3853 2.9684 -3.5142
N 2.1643 2.0756 -5.2660
C -3.8599 -0.6421 2.1507
H 2.5438 1.4560 -5.9618
C 1.1533 0.2671 -1.5938
O 0.0572 0.2213 3.0089
H -4.1118 -1.0210 1.1638
C 2.4104 0.2627 -3.6739
O -2.4921 -0.2174 2.1848
C 1.8036 1.4534 -4.0723
C 0.0903 0.1025 0.6663
C 2.0851 -0.3153 -2.4556
H 3.1400 -0.2083 -4.3197
C 0.8593 -0.3803 -0.3153
O -1.9043 -2.3103 1.6117
H 0.4705 -1.5354 1.9900
H -4.0261 -1.4234 2.8876
H 0.1908 0.4266 4.9961
H 1.4586 2.6790 -5.6532
H -0.4323 -2.3817 3.8533
H -0.3994 1.0656 0.5971
H -0.1929 1.9353 -1.3775
C -1.6121 -1.1791 1.9033

Structure: C=CO[C@H](/C=C/c1ccc(N)cc1)C(=O)OC

16
C6H4ClNO3S
H -0.8446 -2.9413 1.7766
S -0.6562 2.0688 -1.5209
N 0.4469 0.2660 -0.0685
H 0.1157 -1.4628 2.0624
O 2.9756 1.2949 -0.1331
O 2.2618 2.9829 -1.4125
Cl -3.2770 0.7340 -1.2865
C 2.0419 1.9740 -0.8037
C -0.8758 -0.0868 -0.1596
C -0.3497 -2.0968 1.3091
H 0.4447 -2.4428 0.6488
C 0.6885 1.3619 -0.7289
C -1.6245 0.7883 -0.9175
C -1.3666 -1.3154 0.5252
O -2.5281 -1.6489 0.4393
H 2.5473 0.5241 0.2698

Structure: CC(=O)c1nc(C(=O)O)sc1Cl

39
C17H16N2O3S
O -7.4912 2.1871 0.0747
C 1.3313 -1.5983 2.0598
H 4.1020 -3.5484 1.9466
C 4.4358 -2.8302 -1.7830
C 4.8202 -2.3453 -0.3865
C -6.8942 2.7180 1.1740
H 2.1156 -3.1165 3.3454
O 0.6903 0.1276 0.4862
H -4.9669 3.6510 1.5508
C 3.3840 -2.7980 1.6432
H 0.4549 -1.3993 2.6575
H -6.9275 1.9494 -1.9037
H 3.8850 -2.0591 -2.3228
C -6.6073 2.3209 -0.9473
C -0.5818 -0.2002 0.2264
H -4.4477 2.9891 -2.3905
O -1.0623 -1.2994 0.2997
N -0.9198 2.1987 -0.2939
H 3.8078 -3.7186 -1.7327
C 3.5991 -2.0878 0.4649
H 6.6063 -1.3172 -1.0513
C -3.0419 2.4897 -0.8821
C 2.2631 -2.5563 2.4331
H 6.0102 -0.7701 0.5217
H 5.3282 -3.0694 -2.3612
C 5.7089 -1.1057 -0.4697
H -7.4699 2.6902 2.0800
C 1.5517 -0.9017 0.8823
C -4.2560 3.2346 -1.3447
C -1.3743 0.9840 -0.1877
C -5.6596 3.1833 0.8727
H -4.0049 4.2939 -1.2982
H 5.3885 -3.1396 0.1036
H 2.7787 -0.5426 -0.8151
C 2.6595 -1.1258 0.0880
N -1.8870 3.0719 -0.6940
H 5.1809 -0.2846 -0.9558
S -3.0416 0.7992 -0.5632
C -5.4683 2.9253 -0.5273

Structure: CC(C)c1cccc(OC(=O)c2nnc(Cc3ccoc3)s2)c1

25
C10H7F6NO
F 1.9316 -2.9778 -0.7796
C -0.4454 1.0753 0.8550
C -1.4075 2.0588 1.0791
H -2.4111 1.8930 0.7155
C 0.8527 1.2524 1.3339
H -1.2300 -2.2162 -1.1627
H -1.8127 3.9863 1.9201
F 1.3431 -1.3522 -2.9895
F -0.1840 -2.7747 -3.5334
C -0.1679 -2.0040 -1.2865
O -2.0322 -0.5085 0.0599
F -0.7071 -0.7212 -3.1620
C 0.0767 -1.7220 -2.7676
H 2.1912 2.5435 2.3990
F 0.2726 -3.4184 0.5191
H 1.5980 0.4780 1.2118
C -1.0674 3.2215 1.7559
H 0.4941 4.3047 2.7556
C 1.1878 2.4138 2.0201
F 0.3687 -4.3109 -1.4357
C 0.2307 3.4010 2.2249
N 0.1326 -0.8429 -0.5094
H 1.0463 -0.4334 -0.5898
C 0.6137 -3.2006 -0.7485
C -0.8745 -0.1454 0.1150

Structure: O=C(NC(C(F)(F)F)C(F)(F)F)c1ccccc1

31
C14H13NO3
H 2.6002 -1.4424 -4.1311
C -0.5263 -2.2936 -0.3138
O -0.8998 0.1423 1.1073
C 0.5943 -1.3616 0.0945
N 3.9536 -1.6834 -2.6043
H 0.9103 0.7546 0.3090
C 0.0855 0.0690 0.0968
O -0.5090 -3.4362 0.3925
C -3.0137 3.6597 1.7110
C 1.7601 -1.5015 -0.8580
H -1.2275 -3.9828 0.0479
C -2.0303 3.6269 0.7350
C 3.0515 -1.6844 -0.3768
H -0.5333 2.4655 -0.2677
H 5.1156 -1.9140 -0.9255
H -2.7321 0.4524 2.8065
H 0.6080 -1.2821 -2.6684
C -1.5594 1.3281 1.2520
H -1.8232 4.5078 0.1439
H -4.0332 2.5223 3.2246
C 4.1038 -1.7689 -1.2811
C -1.2942 2.4658 0.4973
H 0.9166 -1.6275 1.0997
C -2.5480 1.3514 2.2359
C 2.7094 -1.5079 -3.0564
H 3.2405 -1.7646 0.6851
H -0.3432 0.3096 -0.8788
H -3.5781 4.5635 1.8869
C -3.2682 2.5122 2.4611
O -1.3212 -2.0696 -1.1877
C 1.5912 -1.4105 -2.2373

Structure: O=C(O)[C@H](COc1ccccc1)c1ccncc1

26
C8H14BNO2
H -3.2685 -1.6334 0.2770
B 3.5377 0.3177 -2.8928
C -0.8049 0.0230 0.5106
C -3.4360 -0.6037 2.9668
H -4.5010 -0.3920 3.0427
H -1.1154 0.3731 2.5622
C -3.6025 -0.6204 0.5334
H 5.4094 0.6103 -3.3831
H 1.0063 0.6434 1.5111
C 0.5960 0.3491 0.5480
H 3.1436 0.9094 0.6019
C -1.5751 0.0943 1.6204
H 4.7523 0.9253 -1.0857
C 3.7468 0.6473 -1.3917
H -1.2255 -0.2734 -0.4411
H 1.0425 0.0265 -1.4911
N -2.9316 -0.1058 1.7038
H -3.4130 0.0309 -0.3172
C 1.4242 0.3106 -0.5199
H -2.9259 -0.0983 3.7840
H 2.3801 -0.1870 -4.3463
H -3.2855 -1.6841 3.0787
H -4.6734 -0.6407 0.7204
O 4.5786 0.3641 -3.7881
C 2.8231 0.6405 -0.4019
O 2.3177 -0.0266 -3.4020

Structure: CN(C)/C=C/C=C/C=C\B(O)O